Proton affinities (computed, isolated molecules, 298.15 K, from a machine-learned potential, ±0.4 kcal/mol):

**CN(C)c1nn[nH]n1**

ion formed: atom; proton affinity (kcal/mol)
- CN(C)c1n[nH]n[nH+]1: N; 213.7
- C[NH+](C)c1nn[nH]n1: N; 209.0
- CN(C)c1nn[nH][nH+]1: N; 202.5
- CN(C)c1n[nH][nH+]n1: N; 197.5

**CCC1CSCS1**

- CCC1CSC[SH+]1: S; 201.0
- CCC1C[SH+]CS1: S; 198.0

**CCNCC(=O)OC**

- CC[NH2+]CC(=O)OC: N; 225.9

**C=CCC(O)CO**

- C=CCC([OH2+])CO: O; 198.8
- C=CCC(O)C[OH2+]: O; 195.2

**CC(=O)ON1CCN=N1**

- CC(=[OH+])ON1CCN=N1: O; 201.2

**C=CCC(C)(C)C#N**

- C=CCC(C)(C)C#[NH+]: N; 195.2

**CNc1nnc[nH]1**

- CNc1[nH]cn[nH+]1: N; 230.4
- C[NH2+]c1nnc[nH]1: N; 200.6

**C#CCC(O)OC**

- C#CCC(O)[OH+]C: O; 193.7

**CC(O)CC#N**

- CC(O)CC#[NH+]: N; 192.4
- CC([OH2+])CC#N: O; 181.0

**NCC(=O)CCO**

- [NH3+]CC(=O)CCO: N; 220.4

**C=CC=NCF**

- C=CC=[NH+]CF: N; 213.7